Isomers, calculated (gas phase, 298.15 K)

C10H20O3 (±0.2 kcal/mol):

isomer: relative enthalpy (kcal/mol)
CC(=O)C[C@H](O)[C@@H](O)CC(C)(C)C: 0.0
CC(=O)C[C@H](O)[C@H](O)CC(C)(C)C: 1.2

C11H12ClN (±0.6 kcal/mol):

C=CN[C@H](C=C)c1ccc(Cl)cc1: 0.0
C#CC[C@H](Cl)CCc1ccncc1: 8.9

C15H17Cl (±0.7 kcal/mol):

CC(C)[C@@H]1C=C[C@H](c2ccc(Cl)cc2)C=C1: 0.0
C#CC[C@@H]1CC[C@@H](c2ccc(Cl)cc2)CC1: 15.0
C=C(C)[C@H]1C=CCC[C@@H]1c1ccc(Cl)cc1: 1.0
Clc1ccc([C@H]2CCC=C[C@@H]2C2CC2)cc1: 9.5

C7H11N3O3S (±0.6 kcal/mol):

CCNC(=O)c1ncc(S(C)(=O)=O)[nH]1: 0.0
COCCc1cnc(S(N)(=O)=O)nc1: 31.5